**Isomers (computed, isolated molecules, 298.15 K, from a machine-learned potential, ±1.1 kJ/mol)**

C12H19N5O2:

| isomer | enthalpy above the lowest of these (kJ/mol) |
| --- | --- |
| C[C@@H](C[C@H](N)CN)/C(=N\O)c1ccc(C(N)=O)nc1 | 0.0 |
| C[C@@H](C[C@H](N)CN)/C(=N/O)c1ccc(C(N)=O)nc1 | 1.4 |
| C[C@@H](C[C@@H](N)CN)/C(=N/O)c1ccc(C(N)=O)nc1 | 7.7 |
| C[C@@H](C[C@@H](N)CN)/C(=N\O)c1ccc(C(N)=O)nc1 | 0.2 |

C10H18OSi:

| isomer | enthalpy above the lowest of these (kJ/mol) |
| --- | --- |
| C[Si](C)(C)/C=C(\C1CC1)[C@@H]1CO1 | 5.4 |
| C[Si](C)(C)/C=C(/C1CC1)[C@@H]1CO1 | 0.0 |